# Computed conformers (gas phase, atoms numbered as in the SMILES, hydrogens last, machine-learned potential, ±0.1 kcal/mol)

## C=CC[C@@H](C=C)OC(=O)CP(C)C

{"conformer": "1", "shape": "C1-C2-C3-C4 -116°; C2-C3-C4-C5 69°; C3-C4-C5-C6 123°; C3-C4-O7-C8 82°; C4-O7-C8-O9 -1°", "delta_e_kcal_per_mol": 0.00}
{"conformer": "2", "shape": "C1-C2-C3-C4 -131°; C2-C3-C4-C5 -63°; C3-C4-C5-C6 121°; C3-C4-O7-C8 81°; C4-O7-C8-O9 -5°", "delta_e_kcal_per_mol": 0.12}
{"conformer": "3", "shape": "C1-C2-C3-C4 116°; C2-C3-C4-C5 179°; C3-C4-C5-C6 -117°; C3-C4-O7-C8 99°; C4-O7-C8-O9 2°", "delta_e_kcal_per_mol": 0.26}
{"conformer": "4", "shape": "C1-C2-C3-C4 128°; C2-C3-C4-C5 -56°; C3-C4-C5-C6 126°; C3-C4-O7-C8 87°; C4-O7-C8-O9 -3°", "delta_e_kcal_per_mol": 0.41}
{"conformer": "5", "shape": "C1-C2-C3-C4 -124°; C2-C3-C4-C5 -56°; C3-C4-C5-C6 -108°; C3-C4-O7-C8 83°; C4-O7-C8-O9 -5°", "delta_e_kcal_per_mol": 0.75}

## CS(=O)(=O)c1ccc2ccc(C(F)(F)F)cc2n1

{"conformer": "1", "shape": "C1-S2-C5-C6 -148°; C10-C11-C12-F13 61°", "delta_e_kcal_per_mol": 0.00}
{"conformer": "2", "shape": "C1-S2-C5-C6 -178°; C10-C11-C12-F13 60°", "delta_e_kcal_per_mol": 0.12}

## CC(=O)O/C(CF)=N/O

{"conformer": "1", "shape": "C1-C2-O4-C5 172°; C2-O4-C5-C6 -64°; O4-C5-C6-F7 -12°; C5-N8-O9-H15 -179°", "delta_e_kcal_per_mol": 0.00}
{"conformer": "2", "shape": "C1-C2-O4-C5 179°; C2-O4-C5-C6 -64°; O4-C5-C6-F7 120°; C5-N8-O9-H15 -179°", "delta_e_kcal_per_mol": 3.75}

## CC(=O)O/C(CF)=N\O

{"conformer": "1", "shape": "C1-C2-O4-C5 -180°; C2-O4-C5-C6 -77°; O4-C5-C6-F7 -57°; C5-N8-O9-H15 -179°", "delta_e_kcal_per_mol": 0.00}
{"conformer": "2", "shape": "C1-C2-O4-C5 177°; C2-O4-C5-C6 89°; O4-C5-C6-F7 58°; C5-N8-O9-H15 178°", "delta_e_kcal_per_mol": 0.00}
{"conformer": "3", "shape": "C1-C2-O4-C5 -169°; C2-O4-C5-C6 50°; O4-C5-C6-F7 45°; C5-N8-O9-H15 -3°", "delta_e_kcal_per_mol": 2.23}
{"conformer": "4", "shape": "C1-C2-O4-C5 15°; C2-O4-C5-C6 -117°; O4-C5-C6-F7 67°; C5-N8-O9-H15 177°", "delta_e_kcal_per_mol": 2.74}

## O=C(N[C@@H]1CC[C@@H]2CCCC[C@H]2C1)c1n[nH]cc1[N+](=O)[O-]

{"conformer": "1", "shape": "O1-C2-N3-C4 -3°; C2-N3-C4-C5 -79°; O1-C2-C14-N15 -13°; C17-C18-N19-O20 5°; hydrogen bond N3-H···O21 1.85 Å", "delta_e_kcal_per_mol": 0.00}
{"conformer": "2", "shape": "O1-C2-N3-C4 2°; C2-N3-C4-C5 -85°; O1-C2-C14-N15 -148°; C17-C18-N19-O20 28°", "delta_e_kcal_per_mol": 0.23}
{"conformer": "3", "shape": "O1-C2-N3-C4 5°; C2-N3-C4-C5 -153°; O1-C2-C14-N15 15°; C17-C18-N19-O20 174°; hydrogen bond N3-H···O20 1.86 Å", "delta_e_kcal_per_mol": 0.53}
{"conformer": "4", "shape": "O1-C2-N3-C4 -2°; C2-N3-C4-C5 -138°; O1-C2-C14-N15 146°; C17-C18-N19-O20 149°", "delta_e_kcal_per_mol": 0.82}
{"conformer": "5", "shape": "O1-C2-N3-C4 2°; C2-N3-C4-C5 61°; O1-C2-C14-N15 7°; C17-C18-N19-O20 175°; hydrogen bond N3-H···O20 1.83 Å", "delta_e_kcal_per_mol": 1.61}

## O=C(N[C@@H]1CC[C@H]2CCCC[C@@H]2C1)c1n[nH]cc1[N+](=O)[O-]

{"conformer": "1", "shape": "O1-C2-N3-C4 2°; C2-N3-C4-C5 62°; O1-C2-C14-N15 6°; C17-C18-N19-O20 -6°; N3 on C4 equatorial; C8 on C7 equatorial; C11 on C12 equatorial; C6 on C7 equatorial; C13 on C12 equatorial; hydrogen bond N3-H···O21 1.83 Å", "delta_e_kcal_per_mol": 0.00}
{"conformer": "2", "shape": "O1-C2-N3-C4 -1°; C2-N3-C4-C5 -80°; O1-C2-C14-N15 0°; C17-C18-N19-O20 177°; hydrogen bond N3-H···O20 1.83 Å", "delta_e_kcal_per_mol": 4.73}
{"conformer": "3", "shape": "O1-C2-N3-C4 3°; C2-N3-C4-C5 -157°; O1-C2-C14-N15 10°; C17-C18-N19-O20 -4°; hydrogen bond N3-H···O21 1.84 Å", "delta_e_kcal_per_mol": 4.74}
{"conformer": "4", "shape": "O1-C2-N3-C4 6°; C2-N3-C4-C5 -161°; O1-C2-C14-N15 -147°; C17-C18-N19-O20 -151°", "delta_e_kcal_per_mol": 4.86}
{"conformer": "5", "shape": "O1-C2-N3-C4 -7°; C2-N3-C4-C5 -76°; O1-C2-C14-N15 149°; C17-C18-N19-O20 148°", "delta_e_kcal_per_mol": 4.88}